Calculated positions (pm), displacements from the relaxed shape (pm), forces (nN, ±0.014) and work on the way back, half of force times distance (zJ), a distorted molecule. Atoms in the order of the SMILES, hydrogens last

COc1ccc(/N=C\C=C/CCO)cc1:

| atom | x (pm) | y (pm) | z (pm) | dx (pm) | dy (pm) | dz (pm) | Fx (nN) | Fy (nN) | Fz (nN) | work (zJ) |
| --- | --- | --- | --- | --- | --- | --- | --- | --- | --- | --- |
| C1 | -248.7 | 214.3 | -452.9 | 6.1 | 9.2 | 0.4 | -6.888 | -14.956 | 0.801 | 90 |
| O2 | -281.8 | 160.3 | -319.7 | 1.5 | -7.1 | 0.4 | 0.813 | 1.117 | 0.586 | 3 |
| C3 | -177.5 | 148.6 | -226.1 | -0.1 | -7.4 | 9.4 | 1.491 | 3.127 | -10.647 | 62 |
| C4 | -44.5 | 174.3 | -276.0 | 0.3 | -4.7 | -4.7 | -0.384 | -2.868 | 12.375 | 22 |
| C5 | 57.7 | 163.0 | -170.4 | 1.9 | -2.7 | 5.4 | -3.675 | 0.193 | -5.684 | 19 |
| C6 | 21.3 | 117.7 | -44.1 | -5.2 | -8.8 | 1.6 | 5.196 | 2.087 | -2.002 | 24 |
| N7 | 135.9 | 117.6 | 42.7 | 4.6 | -1.7 | -5.9 | -1.963 | 1.213 | 1.857 | 11 |
| C8 | 155.3 | 15.4 | 116.3 | 0.3 | 5.7 | 5.7 | -3.490 | -3.948 | -5.903 | 29 |
| C9 | 95.4 | -118.6 | 76.5 | 4.6 | 1.2 | -12.3 | 2.646 | -1.912 | 7.942 | 44 |
| C10 | 118.6 | -230.5 | 156.6 | -0.5 | 0.8 | -1.8 | -1.089 | 1.488 | -2.868 | -3 |
| C11 | 204.2 | -244.1 | 275.8 | -6.8 | -0.1 | 0.0 | 3.330 | -0.828 | -2.207 | 11 |
| C12 | 133.3 | -238.5 | 400.4 | 1.3 | 4.0 | -6.2 | -2.543 | -3.322 | 6.753 | 29 |
| O13 | 62.6 | -122.1 | 429.0 | -5.4 | -3.7 | 0.6 | -3.648 | 2.669 | -5.020 | -3 |
| C14 | -110.1 | 102.1 | -14.7 | -2.9 | -2.8 | -4.2 | -0.180 | -1.199 | 7.987 | 15 |
| C15 | -211.7 | 121.9 | -101.2 | -3.7 | 1.9 | 3.0 | 2.360 | -0.839 | 0.599 | 4 |
| H16 | -211.2 | 301.1 | -452.4 | -3.8 | -2.3 | 4.8 | 4.958 | 10.389 | 0.296 | 21 |
| H17 | -350.6 | 210.7 | -499.2 | -0.4 | 1.7 | 5.2 | 1.757 | 0.575 | 0.202 | -1 |
| H18 | -189.1 | 130.5 | -499.4 | 1.0 | -1.4 | 2.8 | -0.373 | 2.285 | -0.013 | 2 |
| H19 | -18.9 | 203.0 | -367.9 | -0.6 | -5.0 | 3.8 | 1.045 | 1.567 | -5.336 | 14 |
| H20 | 158.2 | 187.6 | -202.2 | -0.4 | 1.7 | 0.2 | 0.191 | -0.216 | 0.914 | 0 |
| H21 | 233.3 | 7.7 | 182.3 | -0.8 | -6.4 | -2.5 | 2.826 | 0.650 | 2.579 | 6 |
| H22 | 20.9 | -133.2 | 6.8 | 2.1 | -7.5 | -1.4 | -1.807 | 0.509 | -2.811 | 2 |
| H23 | 69.8 | -324.4 | 130.5 | 3.8 | -2.5 | -0.2 | -0.213 | 0.394 | -0.426 | 1 |
| H24 | 277.4 | -167.7 | 277.9 | -7.0 | -4.0 | -0.9 | 1.417 | 1.504 | -0.135 | 8 |
| H25 | 263.5 | -338.3 | 273.1 | -1.7 | 0.2 | 4.1 | -0.891 | 0.654 | -0.210 | 0 |
| H26 | 62.4 | -322.5 | 411.5 | 2.9 | 1.9 | 4.3 | 0.024 | -0.113 | -0.877 | 2 |
| H27 | 194.6 | -258.2 | 493.6 | -4.9 | -1.5 | 2.9 | 0.069 | 0.871 | -2.024 | 4 |
| H28 | -0.3 | -105.7 | 345.1 | -9.6 | -3.7 | -9.1 | 3.291 | -0.684 | 4.544 | 35 |
| H29 | -132.6 | 83.2 | 95.8 | -0.8 | 4.7 | 4.3 | 0.255 | 0.053 | -2.631 | 6 |
| H30 | -308.3 | 101.3 | -79.7 | 3.3 | -3.2 | -2.2 | -4.528 | -0.459 | 1.359 | 8 |

Sum of the work: 464 zJ. Energy above the relaxed shape: 453 zJ